## Computed proton affinities (isolated molecules, 298.15 K, ±2 kJ/mol)

### CC(=O)OCC#CC(F)F

| ion formed | atom | proton affinity (kJ/mol) |
| --- | --- | --- |
| CC(=O)[OH+]CC#CC(F)F | O | 731 |

### CC(=O)OCC#CCC#N

| ion formed | atom | proton affinity (kJ/mol) |
| --- | --- | --- |
| CC(=[OH+])OCC#CCC#N | O | 828 |
| CC(=O)OCC#CCC#[NH+] | N | 781 |

### CC(=O)OCC#CCCl

| ion formed | atom | proton affinity (kJ/mol) |
| --- | --- | --- |
| CC(=[OH+])OCC#CCCl | O | 830 |
| CC(=O)[OH+]CC#CCCl | O | 750 |

### CC(=O)OCC#COc1ccccc1

| ion formed | atom | proton affinity (kJ/mol) |
| --- | --- | --- |
| CC(=[OH+])OCC#COc1ccccc1 | O | 837 |
| CC(=O)[OH+]CC#COc1ccccc1 | O | 764 |
| CC(=O)OCC#C[OH+]c1ccccc1 | O | 709 |